Calculated reaction thermochemistry (gas phase, 298.15 K, ±2 kJ/mol):

| reaction | type | heat of reaction (kJ/mol) | Gibbs energy of reaction (kJ/mol) |
| --- | --- | --- | --- |
| N=CCOC(F)(F)F + methane, C -> CC=N + COC(F)(F)F | exchange of groups with methane | 10 | 0 |
| N=CCOC(F)(F)F + methane, C -> C=N + CCOC(F)(F)F | exchange of groups with methane | 20 | 11 |